Bond lengths and angles of C(=C/Oc1ccccc1)/C[C@@H]1CO1, computed (isolated molecules, atoms numbered as in the SMILES, hydrogens last):

bond: length (Å)
C1=C2: 1.330
C2-O3: 1.372
O3-C4: 1.372
C4:C5: 1.390
C5:C6: 1.393
C6:C7: 1.388
C7:C8: 1.393
C8:C9: 1.387
C1-C10: 1.497
C10-C11: 1.503
C11-C12: 1.460
C12-O13: 1.432
C9:C4: 1.392
O13-C11: 1.431

angle: value (degrees)
C2-C1-C10: 124.8
C1-C2-O3: 121.3
C2-O3-C4: 117.4
O3-C4-C5: 123.0
O3-C4-C9: 116.2
C5-C4-C9: 120.8
C4-C5-C6: 119.1
C5-C6-C7: 120.7
C6-C7-C8: 119.5
C7-C8-C9: 120.4
C8-C9-C4: 119.5
C1-C10-C11: 111.0
C10-C11-C12: 121.8
C10-C11-O13: 115.4